Computed weakest bonds (isolated molecules, 298.15 K, from a machine-learned potential, ±2 kJ/mol)

molecule: weakest bond | bond dissociation enthalpy (kJ/mol)
O=[N+]([O-])N1CCC(S)CC1: N-N | 201
NCC1CCN([N+](=O)[O-])C(=O)C1: N-N | 189